## Conformers, calculated (isolated molecules, atoms numbered as in the SMILES, hydrogens last, ±0.1 kcal/mol)

### CS[C@H]1[C@H]2[C@@H](C(=O)O)CO[C@]2(N)N([Si](C)(C)C)[C@@H]1C(F)(F)F

| conformer | shape | ΔE (kcal/mol) |
| --- | --- | --- |
| 1 | C1-S2-C3-C4 83°; C4-C5-C6-O7 -117°; C5-C6-O8-H29 -8°; O10-C11-N12-H32 -53°; C11-N13-Si14-C15 20°; hydrogen bond O8-H···N12 1.70 Å | 0.00 |
| 2 | C1-S2-C3-C4 173°; C4-C5-C6-O7 -119°; C5-C6-O8-H29 -9°; O10-C11-N12-H32 -167°; C11-N13-Si14-C15 137°; hydrogen bond O8-H···N12 1.73 Å | 0.58 |
| 3 | C1-S2-C3-C4 122°; C4-C5-C6-O7 93°; C5-C6-O8-H29 177°; O10-C11-N12-H32 -70°; C11-N13-Si14-C15 -110°; hydrogen bond N12-H···O7 2.13 Å | 1.76 |
| 4 | C1-S2-C3-C4 167°; C4-C5-C6-O7 88°; C5-C6-O8-H29 176°; O10-C11-N12-H32 60°; C11-N13-Si14-C15 -110°; hydrogen bond N12-H···O7 2.15 Å | 2.13 |

### CS[C@H]1[C@](C)(Cl)[C@@H](N(C)CB(O)O)[C@@]1(N)C(=O)[C@H]1CCCSC1

| conformer | shape | ΔE (kcal/mol) |
| --- | --- | --- |
| 1 | C1-S2-C3-C4 90°; C4-C7-N8-C9 -73°; C7-N8-C10-B11 -156°; N8-C10-B11-O12 24°; C10-B11-O12-H37 -1°; hydrogen bond O12-H···N8 2.26 Å | 0.00 |
| 2 | C1-S2-C3-C4 166°; C4-C7-N8-C9 165°; C7-N8-C10-B11 -65°; N8-C10-B11-O12 85°; C10-B11-O12-H37 3°; C16 on C18 equatorial | 0.86 |
| 3 | C1-S2-C3-C4 93°; C4-C7-N8-C9 -75°; C7-N8-C10-B11 68°; N8-C10-B11-O12 -71°; C10-B11-O12-H37 179° | 6.08 |
| 4 | C1-S2-C3-C4 82°; C4-C7-N8-C9 38°; C7-N8-C10-B11 -158°; N8-C10-B11-O12 22°; C10-B11-O12-H37 178°; C16 on C18 equatorial | 6.91 |

### CS[C@H]1[C@@](C)(Cl)[C@@H](N(C)CB(O)O)[C@]1(N)C(=O)[C@H]1CCCSC1

| conformer | shape | ΔE (kcal/mol) |
| --- | --- | --- |
| 1 | C1-S2-C3-C4 65°; C4-C7-N8-C9 177°; C7-N8-C10-B11 160°; N8-C10-B11-O12 160°; C10-B11-O12-H37 176°; C16 on C18 equatorial; hydrogen bond O13-H···N8 2.26 Å | 0.00 |
| 2 | C1-S2-C3-C4 72°; C4-C7-N8-C9 -64°; C7-N8-C10-B11 -155°; N8-C10-B11-O12 18°; C10-B11-O12-H37 -2°; C16 on C18 axial; hydrogen bond O12-H···N8 2.18 Å | 2.28 |
| 3 | C1-S2-C3-C4 60°; C4-C7-N8-C9 176°; C7-N8-C10-B11 170°; N8-C10-B11-O12 -12°; C10-B11-O12-H37 -177°; C16 on C18 equatorial; hydrogen bond N15-H···N8 2.17 Å | 6.04 |
| 4 | C1-S2-C3-C4 60°; C4-C7-N8-C9 -62°; C7-N8-C10-B11 -170°; N8-C10-B11-O12 17°; C10-B11-O12-H37 177°; C16 on C18 axial; hydrogen bond N15-H···N8 2.19 Å | 6.05 |
| 5 | C1-S2-C3-C4 61°; C4-C7-N8-C9 176°; C7-N8-C10-B11 -60°; N8-C10-B11-O12 2°; C10-B11-O12-H37 180°; C16 on C18 equatorial; hydrogen bond N15-H···N8 2.19 Å | 6.98 |

### CS[C@H]1[C@H](C)[C@H](C(=O)[C@H](N)/C=N/O)O[C@H](F)N1C(F)(F)F

| conformer | shape | ΔE (kcal/mol) |
| --- | --- | --- |
| 1 | C1-S2-C3-C4 -57°; C4-C6-C7-O8 4°; C6-C7-C9-N10 -79°; C7-C9-N10-H32 -79°; C7-C9-C11-N12 122°; S2 on C3 equatorial; C5 on C4 equatorial; C7 on C6 axial; F16 on C15 axial; C18 on N17 equatorial | 0.00 |
| 2 | C1-S2-C3-C4 152°; C4-C6-C7-O8 51°; C6-C7-C9-N10 -154°; C7-C9-N10-H32 -163°; C7-C9-C11-N12 -124°; S2 on C3 axial; C5 on C4 axial; C7 on C6 equatorial; F16 on C15 equatorial; C18 on N17 equatorial | 1.76 |
| 3 | C1-S2-C3-C4 71°; C4-C6-C7-O8 -117°; C6-C7-C9-N10 167°; C7-C9-N10-H32 26°; C7-C9-C11-N12 -111°; S2 on C3 axial; C5 on C4 axial; C7 on C6 equatorial; F16 on C15 equatorial; C18 on N17 equatorial | 2.34 |
| 4 | C1-S2-C3-C4 76°; C4-C6-C7-O8 39°; C6-C7-C9-N10 -54°; C7-C9-N10-H32 78°; C7-C9-C11-N12 -125°; S2 on C3 axial; C5 on C4 axial; C7 on C6 equatorial; F16 on C15 equatorial; C18 on N17 equatorial; hydrogen bond N10-H···O14 2.26 Å | 2.67 |
| 5 | C1-S2-C3-C4 -70°; C4-C6-C7-O8 -3°; C6-C7-C9-N10 -79°; C7-C9-N10-H32 -80°; C7-C9-C11-N12 122° | 3.99 |

### CS[C@H]1[C@H](C)[C@H](C(=O)[C@H](N)/C=N\O)O[C@@H](F)N1C(F)(F)F

| conformer | shape | ΔE (kcal/mol) |
| --- | --- | --- |
| 1 | C1-S2-C3-C4 75°; C4-C6-C7-O8 -112°; C6-C7-C9-N10 -167°; C7-C9-N10-H32 92°; C7-C9-C11-N12 -91°; S2 on C3 axial; C5 on C4 axial; C7 on C6 equatorial; F16 on C15 axial; C18 on N17 equatorial | 0.00 |
| 2 | C1-S2-C3-C4 80°; C4-C6-C7-O8 -115°; C6-C7-C9-N10 167°; C7-C9-N10-H32 147°; C7-C9-C11-N12 -116°; S2 on C3 axial; C5 on C4 axial; C7 on C6 equatorial; F16 on C15 axial; C18 on N17 equatorial | 0.49 |
| 3 | C1-S2-C3-C4 79°; C4-C6-C7-O8 48°; C6-C7-C9-N10 -160°; C7-C9-N10-H32 80°; C7-C9-C11-N12 -121°; S2 on C3 axial; C5 on C4 axial; C7 on C6 equatorial; F16 on C15 axial; C18 on N17 equatorial | 0.88 |
| 4 | C1-S2-C3-C4 79°; C4-C6-C7-O8 52°; C6-C7-C9-N10 66°; C7-C9-N10-H32 -78°; C7-C9-C11-N12 -165°; S2 on C3 axial; C5 on C4 axial; C7 on C6 equatorial; F16 on C15 axial; C18 on N17 equatorial; hydrogen bond N10-H···O14 2.25 Å | 1.39 |
| 5 | C1-S2-C3-C4 -49°; C4-C6-C7-O8 52°; C6-C7-C9-N10 -168°; C7-C9-N10-H32 57°; C7-C9-C11-N12 68°; S2 on C3 axial; C5 on C4 axial; C7 on C6 equatorial; F16 on C15 axial; C18 on N17 equatorial; hydrogen bond N10-H···O13 2.23 Å | 2.29 |

### CS[C@H]1[C@H](CF)C[C@H]1C

| conformer | shape | ΔE (kcal/mol) |
| --- | --- | --- |
| 1 | C1-S2-C3-C4 176°; C3-C4-C5-F6 -54° | 0.00 |
| 2 | C1-S2-C3-C4 84°; C3-C4-C5-F6 -51° | 0.85 |
| 3 | C1-S2-C3-C4 177°; C3-C4-C5-F6 -175° | 0.89 |
| 4 | C1-S2-C3-C4 178°; C3-C4-C5-F6 -51° | 1.36 |
| 5 | C1-S2-C3-C4 74°; C3-C4-C5-F6 -52° | 1.54 |